Bond dissociation enthalpies, calculated (isolated molecules, 298.15 K, some bonds left out, machine-learned potential, ±0.6 kcal/mol):

NCS(=O)(=O)C1(F)CN1

bond: radicals formed; bond dissociation enthalpy (kcal/mol)
C-F: NCS(=O)(=O)[C]1CN1 + [F]; 116.2
C-H: NCS(=O)(=O)C1(F)[CH]N1 + [H]; 105.2
N-H: [NH]CS(=O)(=O)C1(F)CN1 + [H]; 104.1
N-H: NCS(=O)(=O)C1(F)C[N]1 + [H]; 99.0
C-N: [NH2] + [CH2]S(=O)(=O)C1(F)CN1; 90.6
C-H: N[CH]S(=O)(=O)C1(F)CN1 + [H]; 89.9
C-S: NC[S](=O)=O + F[C]1CN1; 72.4
C-S: [CH2]N + O=[S](=O)C1(F)CN1; 68.3

NCSC1CCCC1

N-H: [NH]CSC1CCCC1 + [H]; 99.9
C-H: NCSC1C[CH]CC1 + [H]; 96.3
C-H: NCSC1[CH]CCC1 + [H]; 95.5
C-H: NCS[C]1CCCC1 + [H]; 90.3
C-H: N[CH]SC1CCCC1 + [H]; 89.0
C-N: [NH2] + [CH2]SC1CCCC1; 78.6
C-S: NC[S] + [CH]1CCCC1; 70.1
C-S: [CH2]N + [S]C1CCCC1; 67.6

NCSc1ccnc2cccnc12

C-H: NCSc1ccnc2[c]ccnc12 + [H]; 114.5
C-H: NCSc1[c]cnc2cccnc12 + [H]; 113.8
C-H: NCSc1ccnc2c[c]cnc12 + [H]; 113.5
C-H: NCSc1ccnc2cc[c]nc12 + [H]; 106.9
C-H: NCSc1c[c]nc2cccnc12 + [H]; 106.8
N-H: [NH]CSc1ccnc2cccnc12 + [H]; 102.1
C-H: N[CH]Sc1ccnc2cccnc12 + [H]; 90.6
C-S: NC[S] + [c]1ccnc2cccnc12; 90.1
C-N: [NH2] + [CH2]Sc1ccnc2cccnc12; 83.8
C-S: [CH2]N + [S]c1ccnc2cccnc12; 67.5

NCSc1nnon1

N-H: [NH]CSc1nnon1 + [H]; 103.0
C-S: NC[S] + [c]1nnon1; 98.1
C-H: N[CH]Sc1nnon1 + [H]; 91.3
C-N: [NH2] + [CH2]Sc1nnon1; 82.9

NCc1c(Br)ccc2c1COCC2C(=O)O

C-H: NCc1c(Br)[c]cc2c1COCC2C(=O)O + [H]; 114.2
C-H: NCc1c(Br)c[c]c2c1COCC2C(=O)O + [H]; 113.7
O-H: NCc1c(Br)ccc2c1COCC2C([O])=O + [H]; 109.2
C-O: NCc1c(Br)ccc2c1COCC2[C]=O + [OH]; 108.8
N-H: [NH]Cc1c(Br)ccc2c1COCC2C(=O)O + [H]; 100.9
C-H: NCc1c(Br)ccc2c1CO[CH]C2C(=O)O + [H]; 97.6
C-C: [CH2]N + O=C(O)C1COCc2[c]c(Br)ccc21; 96.9
C-H: N[CH]c1c(Br)ccc2c1COCC2C(=O)O + [H]; 83.5
C-H: NCc1c(Br)ccc2c1COC[C]2C(=O)O + [H]; 83.0
C-H: NCc1c(Br)ccc2c1[CH]OCC2C(=O)O + [H]; 82.9
C-Br: NCc1[c]ccc2c1COCC2C(=O)O + [Br]; 81.4
C-C: NCc1c(Br)ccc2c1COC[CH]2 + O=[C]O; 78.8
C-N: [NH2] + [CH2]c1c(Br)ccc2c1COCC2C(=O)O; 73.6

NCc1c(NN)ncc2c(C(F)(F)F)cccc12

C-F: NCc1c(NN)ncc2c([C](F)F)cccc12 + [F]; 117.4
C-H: NCc1c(NN)ncc2c(C(F)(F)F)[c]ccc12 + [H]; 114.4
C-H: NCc1c(NN)ncc2c(C(F)(F)F)c[c]cc12 + [H]; 112.9
C-H: NCc1c(NN)ncc2c(C(F)(F)F)cc[c]c12 + [H]; 111.3
C-C: NCc1c(NN)ncc2[c]cccc12 + F[C](F)F; 109.1
C-H: NCc1c(NN)n[c]c2c(C(F)(F)F)cccc12 + [H]; 106.4
N-H: [NH]Cc1c(NN)ncc2c(C(F)(F)F)cccc12 + [H]; 102.0
C-C: [CH2]N + NNc1[c]c2cccc(C(F)(F)F)c2cn1; 96.9
C-N: NCc1[c]ncc2c(C(F)(F)F)cccc12 + [NH]N; 86.4
N-H: [NH]Nc1ncc2c(C(F)(F)F)cccc2c1CN + [H]; 80.9
C-H: N[CH]c1c(NN)ncc2c(C(F)(F)F)cccc12 + [H]; 79.5
N-H: NCc1c([N]N)ncc2c(C(F)(F)F)cccc12 + [H]; 74.3
C-N: [NH2] + [CH2]c1c(NN)ncc2c(C(F)(F)F)cccc12; 71.4
N-N: [NH]c1ncc2c(C(F)(F)F)cccc2c1CN + [NH2]; 56.2

NCc1cc(COc2nnno2)c(F)[nH]1

C-F: NCc1cc(COc2nnno2)[c][nH]1 + [F]; 128.9
C-H: NCc1[c]c(COc2nnno2)c(F)[nH]1 + [H]; 120.5
C-C: NCc1c[c]c(F)[nH]1 + [CH2]Oc1nnno1; 114.3
C-C: [CH2]N + Fc1[nH][c]cc1COc1nnno1; 106.5
N-H: [NH]Cc1cc(COc2nnno2)c(F)[nH]1 + [H]; 100.6
C-H: NCc1cc([CH]Oc2nnno2)c(F)[nH]1 + [H]; 91.5
N-H: NCC1=CC(COc2nnno2)=C(F)[N]1 + [H]; 86.6
C-H: N[CH]c1cc(COc2nnno2)c(F)[nH]1 + [H]; 83.7
C-N: [NH2] + [CH2]c1cc(COc2nnno2)c(F)[nH]1; 73.2
C-O: [CH2]c1cc(CN)[nH]c1F + [O]c1nnno1; 66.6

NCc1cc(N)ccc1NCc1cccnc1

C-H: NCc1cc(N)[c]cc1NCc1cccnc1 + [H]; 112.9
C-H: NCc1[c]c(N)ccc1NCc1cccnc1 + [H]; 112.8
C-H: NCc1cc(N)ccc1NCc1c[c]cnc1 + [H]; 112.8
C-H: NCc1cc(N)c[c]c1NCc1cccnc1 + [H]; 112.2
C-H: NCc1cc(N)ccc1NCc1[c]ccnc1 + [H]; 111.5
C-H: NCc1cc(N)ccc1NCc1[c]nccc1 + [H]; 107.3
C-H: NCc1cc(N)ccc1NCc1cc[c]nc1 + [H]; 107.1
C-N: NCc1c[c]ccc1NCc1cccnc1 + [NH2]; 102.8
C-N: NCc1[c]ccc(N)c1 + [NH]Cc1cccnc1; 102.7
N-H: [NH]Cc1cc(N)ccc1NCc1cccnc1 + [H]; 101.7
C-C: [CH2]N + Nc1c[c]c(NCc2cccnc2)cc1; 98.2
C-C: [CH2]Nc1ccc(N)cc1CN + [c]1cccnc1; 93.9
N-H: [NH]c1ccc(NCc2cccnc2)c(CN)c1 + [H]; 85.5
N-H: NCc1cc(N)ccc1[N]Cc1cccnc1 + [H]; 84.5
C-H: N[CH]c1cc(N)ccc1NCc1cccnc1 + [H]; 83.9
C-H: NCc1cc(N)ccc1N[CH]c1cccnc1 + [H]; 78.2
C-N: [NH2] + [CH2]c1cc(N)ccc1NCc1cccnc1; 75.2
C-N: [NH]c1ccc(N)cc1CN + [CH2]c1cccnc1; 57.0